Computed bond strengths (gas phase, 298.15 K, some bonds left out, from a machine-learned potential, ±0.6 kcal/mol)

CC(=O)SCc1ccc(C)cc1

bond: radicals formed; bond dissociation enthalpy (kcal/mol)
- C-H: CC(=O)SCc1[c]cc(C)cc1 + hydrogen atom ([H]); 112.5
- C-H: CC(=O)SCc1c[c]c(C)cc1 + hydrogen atom ([H]); 112.4
- C-C: CC(=O)SCc1cc[c]cc1 + methyl radical ([CH3]); 103.4
- C-C: [CH2]SC(C)=O + Cc1cc[c]cc1; 97.6
- C-H: [CH2]C(=O)SCc1ccc(C)cc1 + hydrogen atom ([H]); 97.1
- C-H: [CH2]c1ccc(CSC(C)=O)cc1 + hydrogen atom ([H]); 89.2
- C-H: CC(=O)S[CH]c1ccc(C)cc1 + hydrogen atom ([H]); 85.0
- C-C: methyl radical ([CH3]) + Cc1ccc(CS[C]=O)cc1; 83.7
- C-S: acetyl radical (C[C]=O) + Cc1ccc(C[S])cc1; 76.4
- C-S: CC(=O)[S] + [CH2]c1ccc(C)cc1; 65.5

C=CC(CC(C=C)N(C)C)C(=C)C

- C-H: [CH]=C(C)C(C=C)CC(C=C)N(C)C + hydrogen atom ([H]); 112.0
- C-H: [CH]=CC(CC(C=C)C(=C)C)N(C)C + hydrogen atom ([H]); 110.5
- C-H: [CH]=CC(CC(C=C)N(C)C)C(=C)C + hydrogen atom ([H]); 110.5
- C-H: C=[C]C(CC(C=C)N(C)C)C(=C)C + hydrogen atom ([H]); 107.6
- C-H: C=[C]C(CC(C=C)C(=C)C)N(C)C + hydrogen atom ([H]); 107.4
- C-C: C=[C]C(C=C)CC(C=C)N(C)C + methyl radical ([CH3]); 99.3
- C-H: C=CC([CH]C(C=C)N(C)C)C(=C)C + hydrogen atom ([H]); 99.2
- C-C: C=CC(C[CH]N(C)C)C(=C)C + vinyl radical ([CH]=C); 92.3
- C-H: [CH2]N(C)C(C=C)CC(C=C)C(=C)C + hydrogen atom ([H]); 92.3
- C-H: [CH2]C(=C)C(C=C)CC(C=C)N(C)C + hydrogen atom ([H]); 88.8
- C-C: vinyl radical ([CH]=C) + C=CC(C[CH]C(=C)C)N(C)C; 86.7
- C-C: C=C[CH]CC(C=C)N(C)C + C=[C]C; 83.4
- C-H: C=C[C](CC(C=C)C(=C)C)N(C)C + hydrogen atom ([H]); 79.1
- C-H: C=C[C](CC(C=C)N(C)C)C(=C)C + hydrogen atom ([H]); 77.7
- C-N: C=CC(CC(C=C)C(=C)C)[N]C + methyl radical ([CH3]); 76.9
- C-C: [CH2]C(C=C)C(=C)C + C=C[CH]N(C)C; 68.5
- C-C: C=C[CH]C(=C)C + [CH2]C(C=C)N(C)C; 65.0
- C-N: C=C[CH]CC(C=C)C(=C)C + C[N]C; 64.5

Fc1cc(Cl)n[nH]1

- C-F: fluorine atom ([F]) + Clc1c[c][nH]n1; 127.8
- C-H: Fc1[c]c(Cl)n[nH]1 + hydrogen atom ([H]); 123.4
- N-H: FC1=CC(Cl)=N[N]1 + hydrogen atom ([H]); 99.8
- C-Cl: Fc1c[c]n[nH]1 + chlorine atom ([Cl]); 99.1

CC(=NO)c1ccc(C(F)(F)F)cc1

- C-F: CC(=NO)c1ccc([C](F)F)cc1 + fluorine atom ([F]); 117.7
- C-H: CC(=NO)c1c[c]c(C(F)(F)F)cc1 + hydrogen atom ([H]); 114.0
- C-H: CC(=NO)c1[c]cc(C(F)(F)F)cc1 + hydrogen atom ([H]); 112.6
- C-C: CC(=NO)c1cc[c]cc1 + F[C](F)F; 110.7
- C-C: C[C]=NO + FC(F)(F)c1cc[c]cc1; 110.0
- C-H: [CH2]C(=NO)c1ccc(C(F)(F)F)cc1 + hydrogen atom ([H]); 89.6
- O-H: CC(=N[O])c1ccc(C(F)(F)F)cc1 + hydrogen atom ([H]); 83.8
- N-O: CC(=[N])c1ccc(C(F)(F)F)cc1 + hydroxyl radical ([OH]); 62.8

C=CN1CCC(OC)CC1

- C-H: [CH]=CN1CCC(OC)CC1 + hydrogen atom ([H]); 112.2
- C-H: C=[C]N1CCC(OC)CC1 + hydrogen atom ([H]); 107.1
- C-H: C=CN1C[CH]C(OC)CC1 + hydrogen atom ([H]); 101.2
- C-N: vinyl radical ([CH]=C) + COC1CC[N]CC1; 96.9
- C-H: [CH2]OC1CCN(C=C)CC1 + hydrogen atom ([H]); 95.4
- C-H: C=CN1CC[C](OC)CC1 + hydrogen atom ([H]); 95.3
- C-H: C=CN1[CH]CC(OC)CC1 + hydrogen atom ([H]); 92.2
- C-O: C=CN1CC[CH]CC1 + methoxy radical (C[O]); 86.8
- C-O: C=CN1CCC([O])CC1 + methyl radical ([CH3]); 83.9

Sc1cc(Br)[nH]n1

- C-H: Sc1[c]c(Br)[nH]n1 + hydrogen atom ([H]); 122.2
- N-H: SC1=N[N]C(Br)=C1 + hydrogen atom ([H]); 96.3
- C-S: sulfanyl radical ([SH]) + Brc1c[c]n[nH]1; 91.9
- C-Br: Sc1c[c][nH]n1 + bromine atom ([Br]); 85.7
- S-H: [S]c1cc(Br)[nH]n1 + hydrogen atom ([H]); 81.3

Nc1ccc(CC(=O)SCc2ccco2)cc1

- C-H: Nc1ccc(CC(=O)SCc2[c]cco2)cc1 + hydrogen atom ([H]); 120.9
- C-H: Nc1ccc(CC(=O)SCc2c[c]co2)cc1 + hydrogen atom ([H]); 119.8
- C-H: Nc1ccc(CC(=O)SCc2cc[c]o2)cc1 + hydrogen atom ([H]); 119.7
- C-H: Nc1[c]cc(CC(=O)SCc2ccco2)cc1 + hydrogen atom ([H]); 113.3
- C-H: Nc1c[c]c(CC(=O)SCc2ccco2)cc1 + hydrogen atom ([H]); 112.8
- C-C: [CH2]SC(=O)Cc1ccc(N)cc1 + [c]1ccco1; 106.0
- C-N: amino radical ([NH2]) + O=C(Cc1cc[c]cc1)SCc1ccco1; 104.3
- C-C: Nc1cc[c]cc1 + [CH2]C(=O)SCc1ccco1; 98.9
- N-H: [NH]c1ccc(CC(=O)SCc2ccco2)cc1 + hydrogen atom ([H]); 90.6
- C-H: Nc1ccc(CC(=O)S[CH]c2ccco2)cc1 + hydrogen atom ([H]); 83.5
- C-H: Nc1ccc([CH]C(=O)SCc2ccco2)cc1 + hydrogen atom ([H]); 82.5
- C-S: Nc1ccc(C[C]=O)cc1 + [S]Cc1ccco1; 77.5
- C-C: [CH2]c1ccc(N)cc1 + O=[C]SCc1ccco1; 70.7
- C-S: Nc1ccc(CC(=O)[S])cc1 + [CH2]c1ccco1; 60.3

O=[N+]([O-])c1ncc2c(c1CCO)CNC(Cl)C2

- C-H: O=[N+]([O-])c1n[c]c2c(c1CCO)CNC(Cl)C2 + hydrogen atom ([H]); 104.5
- C-C: O=[N+]([O-])c1[c]c2c(cn1)CC(Cl)NC2 + [CH2]CO; 100.3
- O-H: [O]CCc1c([N+](=O)[O-])ncc2c1CNC(Cl)C2 + hydrogen atom ([H]); 100.2
- N-H: O=[N+]([O-])c1ncc2c(c1CCO)C[N]C(Cl)C2 + hydrogen atom ([H]); 95.3
- C-H: O=[N+]([O-])c1ncc2c(c1CCO)CN[C](Cl)C2 + hydrogen atom ([H]); 91.3
- C-O: [CH2]Cc1c([N+](=O)[O-])ncc2c1CNC(Cl)C2 + hydroxyl radical ([OH]); 91.2
- C-H: O=[N+]([O-])c1ncc2c(c1C[CH]O)CNC(Cl)C2 + hydrogen atom ([H]); 90.6
- C-H: O=[N+]([O-])c1ncc2c(c1[CH]CO)CNC(Cl)C2 + hydrogen atom ([H]); 89.9
- C-H: O=[N+]([O-])c1ncc2c(c1CCO)CNC(Cl)[CH]2 + hydrogen atom ([H]); 86.8
- C-Cl: O=[N+]([O-])c1ncc2c(c1CCO)CN[CH]C2 + chlorine atom ([Cl]); 78.5
- C-C: [CH2]c1c([N+](=O)[O-])ncc2c1CNC(Cl)C2 + [CH2]O; 76.7
- C-H: O=[N+]([O-])c1ncc2c(c1CCO)[CH]NC(Cl)C2 + hydrogen atom ([H]); 74.2